**Computed tautomeric equilibria (isolated molecules, 298.15 K, machine-learned potential, ±1.7 kJ/mol)**

tautomer A,tautomer B,ΔH (A to B) (kJ/mol),ΔG (A to B) (kJ/mol)
COC(S)=CC(C)C,COC(=S)CC(C)C,-61.6,-56.8
COC(S)=CC1CC1,COC(=S)CC1CC1,-58.4,-56.6
COC(S)=CC1CO1,COC(=S)CC1CO1,-54.9,-52.8
COC(S)=CC=C(O)O,COC(=S)CCC(=O)O,-132.9,-133.9
COC(S)=CCC(=O)O,COC(=S)CCC(=O)O,-57.1,-55.8
COC(=S)CC=C(O)O,COC(=S)CCC(=O)O,-89.1,-93.3
C=C(O)CC=C(S)OC,COC(=S)CCC(C)=O,-115.2,-114.3
COC(S)=CCC(C)=O,COC(=S)CCC(C)=O,-64.8,-60.0
C=C(O)CCC(=S)OC,COC(=S)CCC(C)=O,-55.2,-56.7
COC(S)=CC=C(C)O,COC(=S)CCC(C)=O,-87.5,-86.8
COC(S)=CCO,COC(=S)CCO,-67.7,-62.7
COC(S)=CF,COC(=S)CF,-64.2,-64.1
COC(S)=CN(C)C,COC(=S)CN(C)C,-51.2,-45.9